## Tautomers (calculated, gas phase, 298.15 K, machine-learned potential, ±0.5 kcal/mol)

tautomer A                    tautomer B                    ΔH (A to B) (kcal/mol)  ΔG (A to B) (kcal/mol)  B at equilibrium (%)
CN(C)C(N)C(=O)NCS             CN(C)C(N)C(O)=NCS             14.7                    14.5                    <1
CN(C)C(N)C(=O)NCS             CN(C)C(N)=C(O)NCS             26.6                    26.1                    <1
CN(C)C(N)C(=O)NCS             CN(C)C(=N)C(O)NCS             15.3                    15.0                    <1
CN(C)C(N)C(=O)NC[N+](=O)[O-]  CN(C)C(=N)C(O)NC=[N+]([O-])O  24.2                    23.9                    <1
CN(C)C(N)C(=O)NC[N+](=O)[O-]  CN(C)C(N)C(O)=NC=[N+]([O-])O  21.6                    22.4                    <1
CN(C)C(N)C(=O)NC[N+](=O)[O-]  CN(C)C(N)C(O)=NC[N+](=O)[O-]  15.5                    15.8                    <1
CN(C)C(N)C(=O)NC[N+](=O)[O-]  CN(C)C(=N)C(O)NC[N+](=O)[O-]  12.6                    13.5                    <1